Computed electron affinities of radicals (gas phase, 298.15 K, from a machine-learned potential, ±0.6 kcal/mol)

radical                 anion                    electron affinity (kcal/mol)
[NH]Cc1ccccc1-c1ccccc1  [NH-]Cc1ccccc1-c1ccccc1  29.0